Calculated positions (Å), relaxed molecules. Atoms in the order of the SMILES, hydrogens last

Cc1ccc([C@@H]2C[C@@H]2C(C)C)cc1

Bonds of each atom but hydrogen, with their lengths:
C1: C2 1.503, H14 1.090, H15 1.090, H16 1.089
C2: C1 1.503, C3 1.394, C13 1.392
C3: C2 1.394, C4 1.389, H17 1.082
C4: C3 1.389, C5 1.397, H18 1.082
C5: C4 1.397, C6 1.488, C12 1.393
C6: C5 1.488, C7 1.504, C8 1.518, H19 1.082
C7: C6 1.504, C8 1.499, H20 1.079, H21 1.082
C8: C6 1.518, C7 1.499, C9 1.508, H22 1.084
C9: C8 1.508, C10 1.525, C11 1.525, H23 1.093
C10: C9 1.525, H24 1.093, H25 1.091, H26 1.089
C11: C9 1.525, H27 1.089, H28 1.092, H29 1.091
C12: C5 1.393, C13 1.392, H30 1.081
C13: C2 1.392, C12 1.392, H31 1.083

Aromatic bonds: C2:C3, C2:C13, C3:C4, C4:C5, C5:C12, C12:C13

atom	x (Å)	y (Å)	z (Å)
C1	-2.864	-2.883	1.937
C2	-2.163	-1.974	0.967
C3	-2.613	-0.674	0.741
C4	-1.943	0.173	-0.133
C5	-0.799	-0.248	-0.815
C6	-0.117	0.709	-1.728
C7	1.217	0.428	-2.364
C8	1.120	1.474	-1.295
C9	1.748	1.236	0.055
C10	3.244	1.525	0.004
C11	1.063	2.085	1.120
C12	-0.360	-1.553	-0.601
C13	-1.030	-2.399	0.278
H14	-2.348	-2.900	2.897
H15	-2.896	-3.906	1.562
H16	-3.886	-2.553	2.115
H17	-3.498	-0.321	1.254
H18	-2.312	1.178	-0.291
H19	-0.803	1.283	-2.337
H20	1.361	0.733	-3.389
H21	1.721	-0.491	-2.094
H22	1.160	2.505	-1.628
H23	1.608	0.183	0.313
H24	3.422	2.575	-0.241
H25	3.715	1.323	0.967
H26	3.737	0.917	-0.753
H27	0.000	1.857	1.177
H28	1.173	3.146	0.887
H29	1.503	1.911	2.103
H30	0.505	-1.926	-1.132
H31	-0.668	-3.410	0.421

C=C(C)/C=C(\O)CNC(C)=O

Bonds of each atom but hydrogen, with their lengths:
C1: C2 1.344, H12 1.081, H13 1.082
C2: C1 1.344, C3 1.502, C4 1.459
C3: C2 1.502, H14 1.089, H15 1.088, H16 1.089
C4: C2 1.459, C5 1.346, H17 1.083
C5: C4 1.346, O6 1.354, C7 1.502
O6: C5 1.354, H18 0.975
C7: C5 1.502, N8 1.460, H19 1.086, H20 1.091
N8: C7 1.460, C9 1.348, H21 1.004
C9: N8 1.348, C10 1.504, O11 1.230
C10: C9 1.504, H22 1.088, H23 1.087, H24 1.086
O11: C9 1.230

Double bonds: C1=C2, C4=C5, C9=O11

atom	x (Å)	y (Å)	z (Å)
C1	-2.388	-2.561	1.744
C2	-1.211	-2.096	1.291
C3	-0.080	-3.036	0.988
C4	-1.048	-0.658	1.103
C5	0.031	0.021	0.671
O6	1.199	-0.573	0.329
C7	0.016	1.519	0.565
N8	0.155	2.012	-0.802
C9	1.345	2.029	-1.434
C10	1.371	2.619	-2.817
O11	2.359	1.573	-0.909
H12	-2.549	-3.619	1.898
H13	-3.205	-1.890	1.972
H14	0.238	-2.944	-0.049
H15	-0.387	-4.063	1.177
H16	0.791	-2.806	1.599
H17	-1.911	-0.052	1.351
H18	1.805	0.111	-0.010
H19	-0.914	1.907	0.969
H20	0.845	1.931	1.143
H21	-0.665	2.317	-1.295
H22	1.554	1.818	-3.530
H23	0.447	3.129	-3.079
H24	2.203	3.315	-2.876

CO[C@@H]1C(=O)NC(=O)[C@@H]1C1CC1

Bonds of each atom but hydrogen, with their lengths:
C1: O2 1.419, H13 1.085, H14 1.090, H15 1.093
O2: C1 1.419, C3 1.409
C3: O2 1.409, C4 1.533, C9 1.531, H16 1.093
C4: C3 1.533, O5 1.207, N6 1.379
O5: C4 1.207
N6: C4 1.379, C7 1.391, H17 1.008
C7: N6 1.391, O8 1.202, C9 1.525
O8: C7 1.202
C9: C3 1.531, C7 1.525, C10 1.497, H18 1.096
C10: C9 1.497, C11 1.503, C12 1.499, H19 1.079
C11: C10 1.503, C12 1.504, H20 1.082, H21 1.079
C12: C10 1.499, C11 1.504, H22 1.079, H23 1.079

Double bonds: C4=O5, C7=O8

atom	x (Å)	y (Å)	z (Å)
C1	1.468	-2.538	0.264
O2	1.103	-1.167	0.219
C3	-0.072	-0.930	-0.521
C4	0.274	-1.008	-2.012
O5	0.431	-2.001	-2.680
N6	0.454	0.289	-2.445
C7	0.131	1.257	-1.500
O8	0.292	2.439	-1.646
C9	-0.499	0.526	-0.319
C10	-0.188	1.126	1.017
C11	-1.174	0.936	2.135
C12	-1.009	2.286	1.494
H13	2.338	-2.600	0.910
H14	1.713	-2.923	-0.726
H15	0.655	-3.133	0.688
H16	-0.847	-1.656	-0.262
H17	0.815	0.520	-3.357
H18	-1.579	0.587	-0.493
H19	0.857	1.119	1.287
H20	-2.077	0.382	1.917
H21	-0.785	0.792	3.131
H22	-0.505	3.057	2.055
H23	-1.795	2.641	0.845

CC(C)Cc1cccc(N)c1

Bonds of each atom but hydrogen, with their lengths:
C1: C2 1.523, H12 1.090, H13 1.090, H14 1.091
C2: C1 1.523, C3 1.523, C4 1.535, H15 1.095
C3: C2 1.523, H16 1.090, H17 1.093, H18 1.088
C4: C2 1.535, C5 1.503, H19 1.093, H20 1.093
C5: C4 1.503, C6 1.397, C11 1.392
C6: C5 1.397, C7 1.389, H21 1.082
C7: C6 1.389, C8 1.390, H22 1.081
C8: C7 1.390, C9 1.394, H23 1.083
C9: C8 1.394, N10 1.398, C11 1.397
N10: C9 1.398, H24 1.007, H25 1.007
C11: C5 1.392, C9 1.397, H26 1.085

Aromatic bonds: C5:C6, C5:C11, C6:C7, C7:C8, C8:C9, C9:C11

atom	x (Å)	y (Å)	z (Å)
C1	-0.926	-1.067	3.166
C2	-0.139	-0.723	1.908
C3	0.236	-1.987	1.146
C4	-0.945	0.244	1.030
C5	-0.190	0.718	-0.180
C6	0.844	1.647	-0.045
C7	1.566	2.049	-1.161
C8	1.274	1.536	-2.419
C9	0.242	0.611	-2.570
N10	-0.027	0.041	-3.818
C11	-0.480	0.211	-1.443
H12	-1.174	-0.172	3.737
H13	-0.357	-1.734	3.813
H14	-1.859	-1.569	2.905
H15	0.784	-0.213	2.202
H16	0.827	-1.759	0.259
H17	-0.664	-2.516	0.823
H18	0.812	-2.662	1.776
H19	-1.237	1.105	1.636
H20	-1.866	-0.255	0.718
H21	1.076	2.058	0.929
H22	2.363	2.772	-1.055
H23	1.843	1.853	-3.284
H24	-0.973	-0.288	-3.924
H25	0.246	0.616	-4.598
H26	-1.276	-0.517	-1.555